Computed conformers (gas phase, atoms numbered as in the SMILES, hydrogens last, ±0.4 kJ/mol)

CC(C)(C)[C@H]1CC[C@@]23CC[C@H]2CC[C@H]3C1

conformer: shape | ΔE (kJ/mol)
1: C1-C2-C5-C6 168° | 0.0
2: C1-C2-C5-C6 -180° | 10.9

CC(C)(C)[C@H]1CC[C@]23OCOC[C@H]2C[C@H](B(O)O)C[C@@H]3N1

1: C1-C2-C5-C6 51°; C14-C15-B16-O17 178°; C15-B16-O17-H44 0°; C15-B16-O18-H45 1° | 0.0
2: C1-C2-C5-C6 171°; C14-C15-B16-O17 -179°; C15-B16-O17-H44 -180°; C15-B16-O18-H45 180° | 1.5
3: C1-C2-C5-C6 64°; C14-C15-B16-O17 -122°; C15-B16-O17-H44 0°; C15-B16-O18-H45 0° | 11.7
4: C1-C2-C5-C6 64°; C14-C15-B16-O17 -30°; C15-B16-O17-H44 -177°; C15-B16-O18-H45 177° | 12.0
5: C1-C2-C5-C6 179°; C14-C15-B16-O17 -103°; C15-B16-O17-H44 177°; C15-B16-O18-H45 -178° | 12.7